Electron affinities of radicals, computed (gas phase, 298.15 K, ±0.5 kcal/mol):

radical,anion,electron affinity (kcal/mol)
N#C[C]1CNCOC1,N#C[C-]1CNCOC1,41.0
N#CC1C[N]COC1,N#CC1C[N-]COC1,43.9